# Conformers of CO[C@@H]1CCC(=O)[C@@H](O)C1 (calculated, isolated molecules, atoms numbered as in the SMILES, hydrogens last, ±0.004 eV)

conformer	shape	ΔE (eV)
1	C1-O2-C3-C4 -170°; C6-C8-O9-H20 -3°; hydrogen bond O9-H···O7 2.02 Å	0.000
2	C1-O2-C3-C4 -72°; C6-C8-O9-H20 -3°; hydrogen bond O9-H···O7 2.03 Å	0.009
3	C1-O2-C3-C4 -159°; C6-C8-O9-H20 -11°; hydrogen bond O9-H···O7 2.05 Å	0.181
4	C1-O2-C3-C4 -161°; C6-C8-O9-H20 -21°; hydrogen bond O9-H···O7 2.09 Å	0.230
5	C1-O2-C3-C4 68°; C6-C8-O9-H20 -10°; hydrogen bond O9-H···O7 2.05 Å	0.293